A relaxed molecule, computed positions (Å). Atoms in the order of the SMILES, hydrogens last

C[S@@](=O)[C@H](O)/C=C/[N+](=O)[O-]:

17
C[S@@](=O)[C@H](O)/C=C/[N+](=O)[O-]
C -2.63 -1.41 0.05
S -1.74 0.13 -0.13
O -1.78 0.79 1.20
C -0.03 -0.64 -0.08
O 0.21 -0.93 1.25
C 0.92 0.34 -0.69
C 1.87 0.93 0.02
N 2.78 1.88 -0.61
O 3.64 2.36 0.12
O 2.64 2.13 -1.80
H -2.57 -1.97 -0.88
H -3.66 -1.15 0.27
H -2.20 -1.97 0.88
H -0.07 -1.56 -0.67
H -0.30 -0.27 1.76
H 0.82 0.57 -1.74
H 2.08 0.77 1.06

Double bonds: S2=O3, C6=C7, N8=O9